Calculated proton affinity by substituent (isolated molecules, 298.15 K, ±2 kJ/mol)

substituent      molecule                    product                         proton affinity (kJ/mol)
nitro            O=[N+]([O-])c1cc(Br)n[nH]1  O=[N+]([O-])c1cc(Br)[nH+][nH]1  815
trifluoromethyl  FC(F)(F)c1cc(Br)n[nH]1      FC(F)(F)c1cc(Br)[nH+][nH]1      839
carbamoyl        NC(=O)c1cc(Br)n[nH]1        NC(=O)c1cc(Br)[nH+][nH]1        870
ethynyl          C#Cc1cc(Br)n[nH]1           C#Cc1cc(Br)[nH+][nH]1           872
isopropyl        CC(C)c1cc(Br)n[nH]1         CC(C)c1cc(Br)[nH+][nH]1         905